A distorted molecule: calculated positions (Å) and forces (kcal/mol/Å, ±0.2); atoms in the order of the SMILES, hydrogens last

C=CC(=O)OCC(=O)OC:

Energy above the relaxed shape: 95.1 kcal/mol

C1: at (3.336, 0.978, 0.637); force (274.8, -140.3, -150.9)
C2: at (2.358, 1.481, 1.138); force (-215.9, 57.1, 41.2)
C3: at (0.992, 1.335, 0.498); force (-114.3, 37.3, 35.9)
O4: at (-0.125, 1.903, 1.073); force (148.5, -83.5, -92.8)
O5: at (1.006, 0.551, -0.720); force (27.0, 70.2, 57.7)
C6: at (-0.241, 0.414, -1.299); force (-15.8, -80.4, 42.8)
C7: at (-0.891, -0.712, -0.433); force (-51.7, -40.2, 54.3)
O8: at (-0.479, -1.424, 0.522); force (-25.8, 67.4, -87.2)
O9: at (-2.207, -0.784, -0.941); force (9.4, -22.3, 44.4)
C10: at (-3.120, -1.651, -0.134); force (8.3, -92.3, -88.4)
H11: at (3.407, 0.258, -0.414); force (-19.5, 55.9, 71.0)
H12: at (4.475, 1.060, 0.997); force (-67.2, -0.4, -5.4)
H13: at (2.268, 1.938, 2.068); force (5.0, 24.2, 29.5)
H14: at (-0.877, 1.275, -1.246); force (-2.7, 9.2, -8.3)
H15: at (-0.206, -0.186, -2.219); force (12.1, 28.9, -8.3)
H16: at (-3.039, -1.442, 0.922); force (-16.3, 11.0, -0.1)
H17: at (-2.726, -2.797, -0.266); force (-10.6, 61.3, 13.4)
H18: at (-4.148, -1.841, -0.783); force (54.8, 37.1, 51.2)

Bond to hydrogen, length, relaxed length, force on H away from its neighbour:
C1–H11 1.276 1.080 -91.1
C1–H12 1.197 1.079 -65.6
C2–H13 1.040 1.080 36.6
C6–H14 1.072 1.087 8.6
C6–H15 1.099 1.087 -8.4
C10–H16 1.080 1.087 0.8
C10–H17 1.219 1.086 -62.5
C10–H18 1.230 1.084 -78.5